Calculated bonds broken and formed (isolated molecules, 298.15 K, bond dissociation enthalpies in kJ/mol, ±1.9 kJ/mol)

COCC(N)CO + N → CN + NC(CO)CO: ΔH 8.2 kJ/mol
  broken: C-O in COCC(N)CO 348.9, N-H in N 448.6
  formed: C-N in CN 352.4, O-H in NC(CO)CO 436.9

O=[N+]([O-])CNCBr + C → CCNCBr + O=[NH+][O-]: ΔH 16.9 kJ/mol
  broken: C-N in O=[N+]([O-])CNCBr 226.6, C-H in C 438.0
  formed: C-C in CCNCBr 353.2, N-H in O=[NH+][O-] 294.5

O=C(O)NBr + CCl → CNBr + O=C(O)Cl: ΔH 38.7 kJ/mol
  broken: N-C in O=C(O)NBr 357.4, C-Cl in CCl 349.7
  formed: N-C in CNBr 316.4, C-Cl in O=C(O)Cl 352.0